Reaction enthalpies from bond strengths (calculated, gas phase, 298.15 K, bond dissociation enthalpies in kJ/mol, ±2 kJ/mol):

O=C(O)CNS(=O)(=O)c1cccc(F)c1 + OO -> O=C(O)CNO + O=S(=O)(O)c1cccc(F)c1: ΔH -112.9 kJ/mol
  broken: N-S in O=C(O)CNS(=O)(=O)c1cccc(F)c1 311.8, O-O in OO 209.5
  formed: N-O in O=C(O)CNO 262.3, S-O in O=S(=O)(O)c1cccc(F)c1 371.9

C=CCOC(=O)Cc1ccco1 + Br -> BrCc1ccco1 + C=CCOC=O: ΔH 44.1 kJ/mol
  broken: C-C in C=CCOC(=O)Cc1ccco1 321.4, Br-H in Br 364.7
  formed: C-Br in BrCc1ccco1 227.9, C-H in C=CCOC=O 414.1

NC(=O)CS(=O)(=O)NCC=O + O -> NO + O=CCNS(=O)(=O)CC=O: ΔH 279.1 kJ/mol
  broken: N-C in NC(=O)CS(=O)(=O)NCC=O 425.9, O-H in O 496.4
  formed: N-O in NO 265.9, C-H in O=CCNS(=O)(=O)CC=O 377.3

C=C(C)C=C(C)C1CC1 + Cl -> CCl + C=C(C)C=CC1CC1: ΔH 30.3 kJ/mol
  broken: C-C in C=C(C)C=C(C)C1CC1 395.4, Cl-H in Cl 431.1
  formed: C-Cl in CCl 349.7, C-H in C=C(C)C=CC1CC1 446.5